Calculated electron affinities of radicals (gas phase, 298.15 K, from a machine-learned potential, ±0.02 eV)

radical: anion; electron affinity (eV)
- CC#CC#CC[CH]C#N: CC#CC#CC[CH-]C#N; 1.707